Calculated electron affinities of radicals (gas phase, 298.15 K, ±0.5 kcal/mol)

radical: anion | electron affinity (kcal/mol)
CCC([O])C1CCC1: CCC([O-])C1CCC1 | 48.0